**Bond lengths and angles, calculated (gas phase, atoms numbered as in the SMILES, hydrogens last)**

C/C=C/C=N/CCO:

{"bond": "C1-C2", "length_angstrom": 1.492}
{"bond": "C2=C3", "length_angstrom": 1.338}
{"bond": "C3-C4", "length_angstrom": 1.454}
{"bond": "C4=N5", "length_angstrom": 1.274}
{"bond": "N5-C6", "length_angstrom": 1.451}
{"bond": "C6-C7", "length_angstrom": 1.518}
{"bond": "C7-O8", "length_angstrom": 1.412}

{"angle": "C1-C2-C3", "value_degrees": 124.7}
{"angle": "C2-C3-C4", "value_degrees": 122.0}
{"angle": "C3-C4-N5", "value_degrees": 121.9}
{"angle": "C4-N5-C6", "value_degrees": 117.7}
{"angle": "N5-C6-C7", "value_degrees": 108.3}
{"angle": "C6-C7-O8", "value_degrees": 110.9}

C/C=C/C=N\CCO:

{"bond": "C1-C2", "length_angstrom": 1.491}
{"bond": "C2=C3", "length_angstrom": 1.339}
{"bond": "C3-C4", "length_angstrom": 1.460}
{"bond": "C4=N5", "length_angstrom": 1.276}
{"bond": "N5-C6", "length_angstrom": 1.459}
{"bond": "C6-C7", "length_angstrom": 1.516}
{"bond": "C7-O8", "length_angstrom": 1.411}

{"angle": "C1-C2-C3", "value_degrees": 124.9}
{"angle": "C2-C3-C4", "value_degrees": 121.0}
{"angle": "C3-C4-N5", "value_degrees": 128.1}
{"angle": "C4-N5-C6", "value_degrees": 119.4}
{"angle": "N5-C6-C7", "value_degrees": 107.6}
{"angle": "C6-C7-O8", "value_degrees": 110.7}

C/C=C/C=N/CCl:

{"bond": "C1-C2", "length_angstrom": 1.491}
{"bond": "C2=C3", "length_angstrom": 1.339}
{"bond": "C3-C4", "length_angstrom": 1.452}
{"bond": "C4=N5", "length_angstrom": 1.277}
{"bond": "N5-C6", "length_angstrom": 1.435}
{"bond": "C6-Cl7", "length_angstrom": 1.788}

{"angle": "C1-C2-C3", "value_degrees": 124.7}
{"angle": "C2-C3-C4", "value_degrees": 121.7}
{"angle": "C3-C4-N5", "value_degrees": 121.6}
{"angle": "C4-N5-C6", "value_degrees": 115.6}
{"angle": "N5-C6-Cl7", "value_degrees": 109.8}

C/C=C\C=N/CCl:

{"bond": "C1-C2", "length_angstrom": 1.494}
{"bond": "C2=C3", "length_angstrom": 1.343}
{"bond": "C3-C4", "length_angstrom": 1.459}
{"bond": "C4=N5", "length_angstrom": 1.282}
{"bond": "N5-C6", "length_angstrom": 1.442}
{"bond": "C6-Cl7", "length_angstrom": 1.797}

{"angle": "C1-C2-C3", "value_degrees": 127.9}
{"angle": "C2-C3-C4", "value_degrees": 124.2}
{"angle": "C3-C4-N5", "value_degrees": 128.0}
{"angle": "C4-N5-C6", "value_degrees": 118.2}
{"angle": "N5-C6-Cl7", "value_degrees": 112.0}

C/C=C\C=N\CCl:

{"bond": "C1-C2", "length_angstrom": 1.494}
{"bond": "C2=C3", "length_angstrom": 1.341}
{"bond": "C3-C4", "length_angstrom": 1.453}
{"bond": "C4=N5", "length_angstrom": 1.278}
{"bond": "N5-C6", "length_angstrom": 1.435}
{"bond": "C6-Cl7", "length_angstrom": 1.788}

{"angle": "C1-C2-C3", "value_degrees": 127.6}
{"angle": "C2-C3-C4", "value_degrees": 125.3}
{"angle": "C3-C4-N5", "value_degrees": 120.5}
{"angle": "C4-N5-C6", "value_degrees": 115.6}
{"angle": "N5-C6-Cl7", "value_degrees": 109.6}

C/C=C\C=N/Cc1ccccc1:

{"bond": "C1-C2", "length_angstrom": 1.494}
{"bond": "C2=C3", "length_angstrom": 1.343}
{"bond": "C3-C4", "length_angstrom": 1.462}
{"bond": "C4=N5", "length_angstrom": 1.278}
{"bond": "N5-C6", "length_angstrom": 1.455}
{"bond": "C6-C7", "length_angstrom": 1.510}
{"bond": "C7:C8", "length_angstrom": 1.392}
{"bond": "C8:C9", "length_angstrom": 1.392}
{"bond": "C9:C10", "length_angstrom": 1.390}
{"bond": "C10:C11", "length_angstrom": 1.391}
{"bond": "C11:C12", "length_angstrom": 1.389}
{"bond": "C12:C7", "length_angstrom": 1.395}

{"angle": "C1-C2-C3", "value_degrees": 127.7}
{"angle": "C2-C3-C4", "value_degrees": 124.7}
{"angle": "C3-C4-N5", "value_degrees": 127.4}
{"angle": "C4-N5-C6", "value_degrees": 118.7}
{"angle": "N5-C6-C7", "value_degrees": 112.1}
{"angle": "C6-C7-C8", "value_degrees": 121.8}
{"angle": "C6-C7-C12", "value_degrees": 119.2}
{"angle": "C8-C7-C12", "value_degrees": 119.0}
{"angle": "C7-C8-C9", "value_degrees": 120.3}
{"angle": "C8-C9-C10", "value_degrees": 120.5}
{"angle": "C9-C10-C11", "value_degrees": 119.5}
{"angle": "C10-C11-C12", "value_degrees": 120.0}
{"angle": "C11-C12-C7", "value_degrees": 120.8}